Computed electron affinities of radicals (isolated molecules, 298.15 K, ±1.8 kJ/mol):

radical: anion | electron affinity (kJ/mol)
[O]c1nccs1: [O-]c1nccs1 | 254